Bond dissociation enthalpies of CC(Cl)C(=O)O (computed, isolated molecules, 298.15 K, ±0.4 kcal/mol):

| bond | radicals formed | bond dissociation enthalpy (kcal/mol) |
| --- | --- | --- |
| C-C | methyl radical ([CH3]) + O=C(O)[CH]Cl | 82.7 |
| C-Cl | C[CH]C(=O)O + chlorine atom ([Cl]) | 74.0 |
| C-C | C[CH]Cl + O=[C]O | 86.1 |
| C-O | CC(Cl)[C]=O + hydroxyl radical ([OH]) | 107.9 |
| C-H | [CH2]C(Cl)C(=O)O + hydrogen atom ([H]) | 101.8 |
| C-H | C[C](Cl)C(=O)O + hydrogen atom ([H]) | 88.5 |
| O-H | CC(Cl)C([O])=O + hydrogen atom ([H]) | 109.9 |